## Computed enthalpies of isomers (gas phase, 298.15 K, ±1 kJ/mol)

### C6H7F3O2

isomer,relative enthalpy (kJ/mol)
C[C@H]1COC(=O)[C@H]1C(F)(F)F,6.5
C[C@H]1COC(=O)[C@@H]1C(F)(F)F,0.0

### C11H12FNO

isomer,relative enthalpy (kJ/mol)
CC(=O)C/C=N\Cc1ccc(F)cc1,11.5
CC(=O)C/C=N/Cc1ccc(F)cc1,0.0

### C13H17FS

isomer,relative enthalpy (kJ/mol)
CS[C@@H]1CC[C@H](c2ccc(F)cc2)CC1,11.5
CS[C@@H]1CC[C@@H](c2ccc(F)cc2)CC1,0.0

### C4H8NOP

isomer,relative enthalpy (kJ/mol)
COC[P@H]CC#N,237.1
N#CCC[P@H]CO,197.7
N#CC[P@H]CCO,189.7
N#C[P@H]CCCO,185.6
CC(=O)N/C=C\P,155.3
C=C[P@H]CC(N)=O,155.1
CP(C)CN=C=O,129.0
CP(C)(=O)CC#N,0.0

### C6H8F3NO2

isomer,relative enthalpy (kJ/mol)
COC(=O)C/N=C\CC(F)(F)F,9.6
COC(=O)C/N=C/CC(F)(F)F,0.0

### C7H10O4

isomer,relative enthalpy (kJ/mol)
C[C@H]1C(=O)OC[C@H]1CC(=O)O,5.7
C[C@H]1C(=O)OC[C@@H]1CC(=O)O,0.0